## Calculated bond lengths and angles of CO[C@@H]1CCCO[C@@H]1C/N=C/[C@@H]1O[C@@H]2C[C@H]2CS1 (gas phase, atoms numbered as in the SMILES, hydrogens last)

bond: length (Å)
C1-O2: 1.410
O2-C3: 1.414
C3-C4: 1.524
C4-C5: 1.525
C5-C6: 1.516
C6-O7: 1.419
O7-C8: 1.421
C8-C9: 1.537
C9-N10: 1.454
N10=C11: 1.265
C11-C12: 1.492
C12-O13: 1.424
O13-C14: 1.399
C14-C15: 1.492
C15-C16: 1.530
C16-C17: 1.496
C17-S18: 1.859
C8-C3: 1.530
S18-C12: 1.890
C16-C14: 1.475

angle: value (degrees)
C1-O2-C3: 113.8
O2-C3-C4: 112.6
O2-C3-C8: 106.8
C4-C3-C8: 111.7
C3-C4-C5: 109.8
C4-C5-C6: 109.5
C5-C6-O7: 111.1
C6-O7-C8: 113.6
O7-C8-C9: 112.3
O7-C8-C3: 109.8
C9-C8-C3: 113.8
C8-C9-N10: 109.5
C9-N10-C11: 117.0
N10-C11-C12: 120.0